**Bond dissociation enthalpies of CC(=O)OC1CCCC1N(C)C, computed (gas phase, 298.15 K, some bonds left out, machine-learned potential, ±2 kJ/mol)**

bond  radicals formed                bond dissociation enthalpy (kJ/mol)
C-H   CC(=O)OC1CC[CH]C1N(C)C + [H]   414
C-H   CC(=O)O[C]1CCCC1N(C)C + [H]    413
C-H   [CH2]C(=O)OC1CCCC1N(C)C + [H]  412
C-H   CC(=O)OC1[CH]CCC1N(C)C + [H]   409
C-H   CC(=O)OC1C[CH]CC1N(C)C + [H]   407
C-C   [CH3] + CN(C)C1CCCC1O[C]=O     392
C-H   [CH2]N(C)C1CCCC1OC(C)=O + [H]  389
C-O   CC([O])=O + CN(C)C1[CH]CCC1    373
C-H   CC(=O)OC1CCC[C]1N(C)C + [H]    373
C-N   CC(=O)OC1[CH]CCC1 + C[N]C      326
C-N   C[N]C1CCCC1OC(C)=O + [CH3]     325